## Calculated reaction enthalpies from bond strengths (isolated molecules, 298.15 K, bond dissociation enthalpies in kcal/mol, ±0.6 kcal/mol)

CN(C=O)CCc1ccccc1 + chloromethane (CCl) -> toluene (Cc1ccccc1) + CN(C=O)CCCl: ΔH -0.4 kcal/mol
  broken: C-C in CN(C=O)CCc1ccccc1 104.5, C-Cl in chloromethane (CCl) 83.6
  formed: C-C in toluene (Cc1ccccc1) 103.0, C-Cl in CN(C=O)CCCl 85.5